Calculated positions (Å), relaxed positions (Å), forces (eV/Å, ±0.009) and work on the way back, half of force times distance (eV), a distorted molecule. Atoms in the order of the SMILES, hydrogens last

N#C[C@@H](N)Cc1cccs1

Positions:
N1 -0.284 -3.065 -0.387
C2 -0.019 -2.038 -0.875
C3 0.025 -0.869 -1.759
N4 -1.221 -0.280 -1.984
C5 1.071 0.188 -1.044
C6 0.482 0.677 0.148
C7 0.857 0.048 1.494
C8 0.094 0.818 2.738
C9 -0.518 1.901 1.771
S10 -0.510 2.101 0.389
H11 0.368 -1.315 -2.766
H12 -2.003 -0.997 -2.325
H13 -1.822 -0.165 -1.085
H14 1.765 -0.493 -1.067
H15 1.113 0.842 -1.841
H16 1.245 -0.797 1.695
H17 0.240 0.558 3.588
H18 -1.204 2.609 2.649

Relaxed positions:
N1 -0.113 -3.069 -0.156
C2 -0.071 -2.128 -0.828
C3 -0.037 -0.921 -1.686
N4 -1.340 -0.316 -1.894
C5 0.945 0.107 -1.104
C6 0.522 0.638 0.230
C7 0.731 0.078 1.462
C8 0.155 0.832 2.520
C9 -0.482 1.954 2.074
S10 -0.386 2.095 0.371
H11 0.346 -1.238 -2.656
H12 -1.983 -0.983 -2.300
H13 -1.731 -0.018 -1.009
H14 1.925 -0.360 -1.009
H15 1.025 0.915 -1.830
H16 1.273 -0.845 1.602
H17 0.214 0.557 3.562
H18 -0.996 2.703 2.651

Forces:
N1 0.530 0.905 -0.028
C2 -1.008 -1.732 0.151
C3 1.522 -0.965 -0.127
N4 -6.304 -0.846 0.813
C5 -5.709 -0.117 -3.134
C6 1.895 -1.809 5.642
C7 -6.914 9.618 -0.731
C8 0.080 3.251 -20.503
C9 -2.485 -1.361 26.306
S10 1.596 0.233 -16.024
H11 0.079 1.127 1.436
H12 2.662 1.407 -0.169
H13 2.181 0.502 -1.105
H14 5.022 -2.563 1.040
H15 0.837 1.915 -1.304
H16 3.269 -5.902 0.575
H17 0.999 -2.206 10.556
H18 1.754 -1.457 -3.395

Work:
N1 0.040
C2 0.108
C3 -0.027
N4 0.427
C5 0.458
C6 0.304
C7 0.592
C8 2.260
C9 3.905
S10 0.242
H11 0.122
H12 0.034
H13 0.094
H14 0.261
H15 0.026
H16 0.161
H17 -0.149
H18 0.111

Sum of the work: 8.969 eV. Energy above the relaxed shape: 8.723 eV